Geometry of CC(C)C[SiH2]N(C)C, C6H17NSi, calculated (gas phase, Å, at the energy minimum):

25
C6H17NSi
C 1.297 -0.937 -2.544
C 0.974 -0.580 -1.098
C 2.106 -1.023 -0.178
C -0.365 -1.195 -0.675
Si -1.015 -0.699 1.006
N -0.936 1.008 1.177
C -0.973 1.623 2.489
C -1.482 1.873 0.150
H 0.504 -0.613 -3.218
H 1.405 -2.019 -2.650
H 2.230 -0.474 -2.867
H 0.888 0.509 -1.023
H 2.215 -2.109 -0.211
H 1.925 -0.735 0.857
H 3.053 -0.583 -0.490
H -0.287 -2.288 -0.691
H -1.134 -0.951 -1.416
H -2.389 -1.262 1.123
H -0.223 -1.253 2.126
H -1.995 1.859 2.810
H -0.403 2.556 2.483
H -0.528 0.959 3.228
H -2.535 2.124 0.333
H -0.920 2.810 0.108
H -1.413 1.399 -0.828

Rotational constants (GHz): 2.643, 0.887, 0.851